# Calculated enthalpies of homolysis (isolated molecules, 298.15 K, some bonds left out, ±0.5 kcal/mol)

## CC(=O)Oc1csc(CO)n1

bond: radicals formed | enthalpy of homolysis (kcal/mol)
- C-H: CC(=O)Oc1[c]sc(CO)n1 + [H] | 118.9
- O-H: CC(=O)Oc1csc(C[O])n1 + [H] | 105.9
- C-O: CC([O])=O + OCc1n[c]cs1 | 102.6
- C-C: CC(=O)Oc1cs[c]n1 + [CH2]O | 101.2
- C-H: [CH2]C(=O)Oc1csc(CO)n1 + [H] | 98.2
- C-C: [CH3] + O=[C]Oc1csc(CO)n1 | 95.2
- C-O: [CH2]c1nc(OC(C)=O)cs1 + [OH] | 80.2
- C-H: CC(=O)Oc1csc([CH]O)n1 + [H] | 78.8
- C-O: C[C]=O + [O]c1csc(CO)n1 | 70.7

## CC(=O)OC=C=CC1CO1

- C-H: CC(=O)OC=C=CC1[CH]O1 + [H] | 103.8
- C-H: CC(=O)O[C]=C=CC1CO1 + [H] | 98.6
- C-H: [CH2]C(=O)OC=C=CC1CO1 + [H] | 98.3
- C-C: [CH3] + O=[C]OC=C=CC1CO1 | 95.3
- C-H: CC(=O)OC=C=C[C]1CO1 + [H] | 95.3
- C-H: CC(=O)OC=C=[C]C1CO1 + [H] | 88.2
- C-C: [CH]=C=COC(C)=O + [CH]1CO1 | 84.1
- C-O: C[C]=O + [O]C=C=CC1CO1 | 76.1
- C-O: CC([O])=O + [CH]=C=CC1CO1 | 73.9

## COC1CCCC(C(=O)O)N1

- C-O: COC1CCCC([C]=O)N1 + [OH] | 108.8
- C-H: COC1[CH]CCC(C(=O)O)N1 + [H] | 101.5
- C-H: COC1CC[CH]C(C(=O)O)N1 + [H] | 101.1
- C-H: COC1C[CH]CC(C(=O)O)N1 + [H] | 99.5
- C-H: CO[C]1CCCC(C(=O)O)N1 + [H] | 96.1
- N-H: COC1CCCC(C(=O)O)[N]1 + [H] | 95.8
- C-H: [CH2]OC1CCCC(C(=O)O)N1 + [H] | 95.8
- C-C: COC1CCC[CH]N1 + O=[C]O | 87.9
- C-O: C[O] + O=C(O)C1CCC[CH]N1 | 85.2
- C-O: [CH3] + [O]C1CCCC(C(=O)O)N1 | 84.7

## CC(C)C(N)C(=O)NCO

- N-H: CC(C)C(N)C(=O)[N]CO + [H] | 111.5
- O-H: CC(C)C(N)C(=O)NC[O] + [H] | 107.4
- C-H: [CH2]C(C)C(N)C(=O)NCO + [H] | 101.0
- N-H: CC(C)C([NH])C(=O)NCO + [H] | 100.3
- C-N: CC(C)C(N)C([NH])=O + [CH2]O | 100.0
- C-N: CC(C)C(N)[C]=O + [NH]CO | 99.2
- C-H: C[C](C)C(N)C(=O)NCO + [H] | 97.6
- C-O: [CH2]NC(=O)C(N)C(C)C + [OH] | 92.3
- C-H: CC(C)C(N)C(=O)N[CH]O + [H] | 91.9
- C-C: [CH3] + C[CH]C(N)C(=O)NCO | 89.2
- C-C: CC(C)[CH]N + O=[C]NCO | 84.6
- C-H: CC(C)[C](N)C(=O)NCO + [H] | 83.0
- C-N: CC(C)[CH]C(=O)NCO + [NH2] | 82.6
- C-C: C[CH]C + N[CH]C(=O)NCO | 74.8

## COC(=O)c1ccc(NC(C)=O)s1

- C-H: COC(=O)c1[c]cc(NC(C)=O)s1 + [H] | 116.8
- C-H: COC(=O)c1c[c]c(NC(C)=O)s1 + [H] | 116.4
- C-C: CO[C]=O + CC(=O)Nc1cc[c]s1 | 113.5
- C-N: COC(=O)c1cc[c]s1 + CC([NH])=O | 113.0
- C-H: [CH2]OC(=O)c1ccc(NC(C)=O)s1 + [H] | 99.0
- C-O: C[O] + CC(=O)Nc1ccc([C]=O)s1 | 98.8
- C-H: [CH2]C(=O)Nc1ccc(C(=O)OC)s1 + [H] | 97.6
- C-C: COC(=O)c1ccc(N[C]=O)s1 + [CH3] | 90.3
- C-O: [CH3] + CC(=O)Nc1ccc(C([O])=O)s1 | 88.0
- N-H: COC(=O)c1ccc([N]C(C)=O)s1 + [H] | 86.9
- C-N: COC(=O)c1ccc([NH])s1 + C[C]=O | 75.6

## COc1ncnc(O)n1

- C-O: COc1n[c]ncn1 + [OH] | 119.5
- O-H: COc1ncnc([O])n1 + [H] | 111.9
- C-O: C[O] + Oc1n[c]ncn1 | 110.0
- C-H: COc1n[c]nc(O)n1 + [H] | 108.4
- C-H: [CH2]Oc1ncnc(O)n1 + [H] | 99.7
- C-O: [CH3] + [O]c1ncnc(O)n1 | 90.1